Calculated positions (Å), relaxed positions (Å), forces (eV/Å, ±0.009) and work on the way back, half of force times distance (eV), a distorted molecule. Atoms in the order of the SMILES, hydrogens last

CC(C)[C@@H](O)COP(=O)(O)O

{"atoms": ["C", "C", "C", "C", "O", "C", "O", "P", "O", "O", "O", "H", "H", "H", "H", "H", "H", "H", "H", "H", "H", "H", "H", "H"],
 "positions": [[-2.619, -0.087, -0.358], [-1.192, -0.683, 0.078], [-1.207, -2.156, 0.126], [-0.146, -0.077, -0.928], [-0.256, 1.364, -0.887], [1.257, -0.536, -0.643], [1.72, -0.136, 0.641], [2.107, 1.355, 0.854], [2.616, 2.019, -0.346], [0.855, 2.046, 1.583], [3.117, 1.318, 2.086], [-2.9, -0.492, -1.277], [-2.65, 0.975, -0.378], [-3.303, -0.427, 0.413], [-0.972, -0.208, 1.085], [-0.269, -2.518, 0.577], [-2.049, -2.471, 0.757], [-1.327, -2.603, -0.87], [-0.427, -0.421, -1.915], [0.534, 1.716, -1.337], [1.924, -0.119, -1.386], [1.346, -1.589, -0.697], [0.125, 2.074, 0.969], [4.002, 1.393, 1.757]],
 "relaxed_positions": [[-2.614, -0.1, -0.313], [-1.224, -0.595, 0.069], [-1.203, -2.117, 0.136], [-0.19, -0.067, -0.917], [-0.256, 1.361, -0.868], [1.232, -0.528, -0.649], [1.681, -0.13, 0.653], [2.095, 1.384, 0.874], [2.577, 2.019, -0.353], [0.884, 2.064, 1.603], [3.113, 1.316, 2.068], [-2.902, -0.497, -1.289], [-2.654, 0.986, -0.367], [-3.351, -0.438, 0.415], [-0.963, -0.2, 1.055], [-0.281, -2.501, 0.57], [-2.028, -2.471, 0.753], [-1.326, -2.553, -0.857], [-0.456, -0.413, -1.924], [0.513, 1.727, -1.324], [1.907, -0.114, -1.398], [1.296, -1.612, -0.677], [0.134, 2.069, 0.986], [4.016, 1.411, 1.754]],
 "forces": [[1.704, -1.222, 2.336], [-0.72, 3.958, -0.528], [0.272, -0.969, 0.383], [-1.023, -0.361, 1.178], [0.572, -0.557, -0.136], [0.21, 0.899, -0.497], [-0.21, -0.766, 0.16], [-0.159, 1.672, 1.464], [-0.118, -0.151, -0.083], [1.546, -0.512, 0.092], [-1.253, -0.146, -0.392], [-0.507, -0.596, -1.557], [0.22, 0.797, -0.11], [-0.364, -0.027, -0.053], [-0.102, -0.797, -0.974], [-0.439, -0.153, -0.174], [0.301, -0.152, -0.192], [0.01, 0.076, 0.219], [0.021, -0.173, -0.454], [-0.379, -0.006, 0.2], [0.268, 0.14, -0.234], [-0.076, -1.019, 0.082], [-0.537, -0.021, -0.549], [0.762, 0.087, -0.185]],
 "work": [[0.065], [0.188], [-0.016], [0.027], [0.0], [0.002], [0.003], [0.04], [0.003], [0.019], [0.006], [0.011], [0.003], [0.009], [0.011], [0.002], [0.004], [0.003], [0.001], [0.005], [-0.001], [0.014], [-0.007], [0.006]]}

Sum of the work: 0.399 eV. Energy above the relaxed shape: 0.400 eV